## Isomers, computed (gas phase, 298.15 K)

### C12H24F2N4OS (±0.013 eV)

isomer: ΔH relative to the lowest isomer listed (eV)
CC(=O)N[C@@H]1[C@@H](S)[C@H](NN)CCC[C@@]1(C(F)F)N(C)C: 0.058
CC(=O)N[C@@H]1[C@@H](S)[C@H](NN)CCC[C@]1(C(F)F)N(C)C: 0.000
CC(=O)N[C@@H]1[C@@H](S)[C@@H](NN)CCC[C@]1(C(F)F)N(C)C: 0.177
CC(=O)N[C@@H]1[C@@H](S)[C@@H](NN)CCC[C@@]1(C(F)F)N(C)C: 0.081

### C17H34N2O2SSi (±0.014 eV)

CS[C@@H]1[C@@H]2C[C@@H]([Si](C)(C)C)CCC[C@H]2OCNC[C@H]1NC(C)=O: 0.086
CS[C@@H]1[C@@H]2C[C@@H]([Si](C)(C)C)CCC[C@@H]2OCNC[C@H]1NC(C)=O: 0.108
CS[C@@H]1[C@@H]2C[C@H]([Si](C)(C)C)CCC[C@H]2OCNC[C@H]1NC(C)=O: 0.088
CS[C@@H]1[C@@H]2C[C@@H]([Si](C)(C)C)CCC[C@H]2OCNC[C@@H]1NC(C)=O: 0.000

### C11H20O (±0.01 eV)

CC(=O)[C@@H]1CCC[C@@H]1C(C)(C)C: 0.162
CC(=O)[C@@H]1CCC[C@H]1C(C)(C)C: 0.000

### C7H9F3O2 (±0.01 eV)

CC#CC[C@@H](O)[C@@H](O)C(F)(F)F: 0.031
CC#CC[C@@H](O)[C@H](O)C(F)(F)F: 0.000

### C4H11N3O2S (±0.009 eV)

NN[C@@H]1CC[C@@H]1S(N)(=O)=O: 0.000
NN[C@@H]1CC[C@H]1S(N)(=O)=O: 0.004

### C14H16BrNO2 (±0.012 eV)

C#C[C@@]1(Oc2ccc(O)c(C)c2)CCNC[C@H]1Br: 0.031
C#C[C@@]1(Oc2ccc(O)c(C)c2)CCNC[C@@H]1Br: 0.000

### C9H9BrN2O (±0.02 eV)

Nc1ccc([C@@H]2C(=O)N[C@H]2Br)cc1: 0.000
N#C[C@@](O)(CBr)c1ccc(N)cc1: 0.160
N#C[C@@](N)(Br)COc1ccccc1: 0.710

### C16H27F3O2S (±0.014 eV)

C[C@@H]1CCC[C@@H]2CSCCC[C@@H]2[C@H](O[C@H](C)OC(F)(F)F)C1: 0.000
C[C@@H]1CCC[C@@H]2CSCCC[C@H]2[C@@H](O[C@H](C)OC(F)(F)F)C1: 0.055
C[C@@H]1CCC[C@@H]2CSCCC[C@@H]2[C@H](O[C@@H](C)OC(F)(F)F)C1: 0.121
C[C@@H]1CCC[C@@H]2CSCCC[C@H]2[C@@H](O[C@@H](C)OC(F)(F)F)C1: 0.040